Distorted molecules, calculated positions (Å) and forces (kJ/mol/Å, ±0.9). Atoms in the order of the SMILES, hydrogens last

# O=[N+]([O-])/C=C\[C@H]1C[C@@H]1C(F)(F)F

Energy above the relaxed shape: 135.4 kJ/mol

atom	x (Å)	y (Å)	z (Å)	Fx (kJ/mol/Å)	Fy (kJ/mol/Å)	Fz (kJ/mol/Å)
O1	-0.463	0.644	4.163	-61.0	-35.3	26.5
N2	-0.528	0.470	2.955	-213.8	4.7	-65.6
O3	-1.600	0.152	2.304	268.0	62.4	166.2
C4	0.692	0.753	2.299	-377.2	-169.3	-739.8
C5	0.785	0.674	0.874	30.8	24.0	622.4
C6	-0.174	0.275	-0.039	154.3	16.1	-568.5
C7	-0.021	0.956	-1.522	-81.5	-293.0	136.7
C8	0.453	-0.489	-1.345	-93.7	169.6	134.6
C9	-0.435	-1.581	-1.822	-39.3	58.5	-332.2
F10	-0.294	-2.706	-1.210	19.6	-107.3	95.8
F11	-0.123	-1.834	-3.175	-5.6	22.1	135.2
F12	-1.754	-1.281	-1.872	71.4	17.0	58.5
H13	1.441	1.009	2.868	353.5	122.2	291.5
H14	1.778	0.855	0.590	102.8	36.6	-87.9
H15	-1.145	-0.022	0.110	-165.9	-40.6	94.0
H16	0.727	1.654	-1.681	128.5	116.7	7.0
H17	-0.937	1.163	-2.065	4.3	-31.5	24.1
H18	1.533	-0.742	-1.346	-95.5	26.9	1.5

# NCC/C(O)=C/c1ccco1

Energy above the relaxed shape: 202.8 kJ/mol

atom	x (Å)	y (Å)	z (Å)	Fx (kJ/mol/Å)	Fy (kJ/mol/Å)	Fz (kJ/mol/Å)
N1	-2.200	0.398	-2.530	-50.8	282.9	-56.9
C2	-0.926	-0.073	-2.895	-147.9	-908.2	357.4
C3	0.199	0.300	-2.061	131.3	229.0	10.1
C4	0.087	0.250	-0.565	-46.5	-16.6	-21.0
O5	-1.091	0.660	-0.034	-0.5	3.6	-0.3
C6	1.095	-0.148	0.228	4.4	0.0	-6.2
C7	1.051	-0.182	1.668	-1.7	2.4	-0.6
C8	0.128	0.153	2.617	-0.1	-0.1	-0.4
C9	0.731	-0.126	3.883	0.8	-0.4	-4.0
C10	1.969	-0.607	3.616	0.2	-0.9	-0.7
O11	2.185	-0.651	2.275	1.9	0.3	0.2
H12	-3.019	-0.127	-2.805	49.4	-31.8	-16.0
H13	-2.195	1.248	-3.079	-122.7	76.1	28.6
H14	-1.119	-1.373	-2.365	63.4	250.7	-137.7
H15	-0.744	-0.479	-3.836	41.3	51.4	-202.7
H16	1.135	-0.167	-2.361	-20.5	-4.9	-17.5
H17	0.242	1.347	-2.386	97.4	71.2	59.6
H18	-1.736	0.719	-0.767	3.3	-4.3	6.6
H19	2.022	-0.454	-0.234	-0.4	-1.3	-0.7
H20	-0.850	0.548	2.418	-0.2	0.0	0.3
H21	0.301	0.014	4.858	-1.2	0.3	2.3
H22	2.779	-0.948	4.234	-0.5	0.3	-0.7

# CP(C)CC(=O)/N=C\C1CC1

Energy above the relaxed shape: 972.1 kJ/mol

atom	x (Å)	y (Å)	z (Å)	Fx (kJ/mol/Å)	Fy (kJ/mol/Å)	Fz (kJ/mol/Å)
C1	-3.041	0.228	-0.758	-368.7	163.3	246.2
P2	-3.050	-0.478	1.045	192.0	-130.3	-352.0
C3	-2.896	-2.385	0.394	363.7	273.5	600.7
C4	-1.144	-0.203	1.189	-564.1	561.5	1035.8
C5	-0.265	-0.560	0.292	77.9	786.9	-298.2
O6	0.107	-1.550	0.010	434.3	-1619.8	-132.7
N7	0.117	0.291	-0.662	-55.0	534.9	-203.3
C8	1.225	0.823	-0.848	309.4	151.2	113.4
C9	2.570	0.684	0.023	-478.5	-53.7	-96.9
C10	3.827	0.655	-0.850	-264.2	-416.2	1754.2
C11	3.293	2.031	0.338	127.8	-1656.0	26.9
H12	-2.432	-0.274	-1.393	237.1	-118.8	-145.9
H13	-2.876	1.325	-0.679	10.1	-77.5	-37.2
H14	-4.055	0.056	-1.205	50.8	36.3	58.3
H15	-2.040	-2.567	-0.177	101.1	16.7	-128.3
H16	-3.758	-2.685	0.030	-388.6	-156.1	-146.7
H17	-2.581	-2.828	1.436	-110.0	9.7	-184.7
H18	-0.946	-0.578	2.261	6.7	-31.3	-170.1
H19	-0.999	1.009	1.552	-60.5	-282.0	-153.4
H20	1.395	1.611	-1.585	-48.8	-43.8	-75.3
H21	2.048	-0.153	0.805	293.8	206.0	-136.7
H22	4.440	-0.043	-0.431	237.1	-109.0	22.0
H23	3.778	1.045	-1.598	-67.4	678.8	-1500.7
H24	3.070	2.761	-0.050	-379.5	1279.9	-663.1
H25	3.721	1.821	1.157	343.4	-4.3	567.7

# N/N=C/C=C\[C@H]1CO1

Energy above the relaxed shape: 240.2 kJ/mol

atom	x (Å)	y (Å)	z (Å)	Fx (kJ/mol/Å)	Fy (kJ/mol/Å)	Fz (kJ/mol/Å)
N1	0.475	1.446	3.334	73.6	-87.2	-63.6
N2	1.202	0.955	2.156	36.0	188.2	428.5
C3	0.520	0.554	1.187	-194.3	-117.8	109.7
C4	1.216	-0.028	0.156	232.1	-84.6	-553.6
C5	0.587	-0.511	-1.009	594.9	-21.5	14.6
C6	-0.745	-0.783	-1.286	-103.8	41.9	340.0
C7	-1.174	-0.739	-2.574	-351.7	581.3	-809.1
O8	-1.023	-1.989	-2.184	7.6	-156.1	181.3
H9	-0.479	1.047	3.362	78.3	17.1	19.2
H10	1.013	1.264	4.229	-81.4	6.0	-187.6
H11	-0.551	0.328	1.239	-7.9	59.7	10.2
H12	2.400	0.104	0.064	-282.1	-25.7	52.9
H13	1.319	-0.778	-1.912	-153.6	43.3	205.1
H14	-1.439	-0.461	-0.477	3.2	-110.9	-74.8
H15	-0.566	-0.273	-3.536	-69.7	-144.4	249.1
H16	-2.281	-0.207	-2.798	218.5	-189.2	77.8

# C[S@](=O)[C@@H]1C(=O)OC[C@@H]1c1ccncc1

Energy above the relaxed shape: 392.7 kJ/mol

atom	x (Å)	y (Å)	z (Å)	Fx (kJ/mol/Å)	Fy (kJ/mol/Å)	Fz (kJ/mol/Å)
C1	-0.369	-3.387	-0.249	-33.8	-267.0	377.0
S2	-0.709	-1.773	0.436	301.6	-22.1	-72.7
O3	-2.080	-1.479	0.191	-399.9	28.0	32.8
C4	-0.106	-0.885	-1.009	413.6	127.3	-59.6
C5	1.525	-0.885	-1.319	139.2	-829.0	401.7
O6	2.306	-1.984	-0.943	-395.3	668.7	-255.6
O7	1.903	0.266	-1.751	127.8	-105.3	-19.4
C8	0.764	1.039	-1.885	159.3	541.3	-304.2
C9	-0.317	0.639	-1.091	-91.3	-174.7	615.8
C10	-0.172	1.154	0.448	-280.7	-13.7	-445.6
C11	-1.335	1.454	1.098	-203.1	7.9	235.7
C12	-1.231	1.936	2.454	416.1	-149.4	-501.0
N13	-0.016	2.185	2.911	39.6	65.3	176.8
C14	1.143	2.014	2.204	-611.3	-71.2	-118.7
C15	1.015	1.526	0.918	481.9	-17.7	116.2
H16	0.710	-3.622	-0.240	-52.3	36.2	-14.0
H17	-0.832	-3.503	-1.183	-55.8	-7.6	-124.5
H18	-0.910	-4.208	0.558	135.2	228.7	-216.2
H19	-0.573	-1.233	-1.872	-88.0	-148.0	-125.3
H20	1.122	2.085	-1.707	-37.4	-66.8	35.7
H21	0.452	1.159	-2.913	16.6	-76.8	-70.2
H22	-1.275	0.884	-1.457	-88.7	36.9	-36.3
H23	-2.383	1.245	0.749	139.4	7.3	-13.1
H24	-2.087	2.029	2.956	-270.9	73.0	251.3
H25	1.902	2.435	2.690	344.4	99.2	132.7
H26	1.989	1.307	0.414	-106.3	29.8	0.6

# N[C@H](CO)OP(=O)(O)O

Energy above the relaxed shape: 227.7 kJ/mol

atom	x (Å)	y (Å)	z (Å)	Fx (kJ/mol/Å)	Fy (kJ/mol/Å)	Fz (kJ/mol/Å)
N1	-0.126	1.692	-0.163	-61.6	-100.5	81.8
C2	-0.637	0.645	0.691	27.6	73.2	-62.9
C3	0.415	0.204	1.708	9.0	-91.0	-69.8
O4	1.718	0.220	1.181	-16.9	18.8	18.4
O5	-1.248	-0.812	-0.336	-471.8	672.4	922.5
P6	-0.189	-1.125	-1.213	428.5	-345.1	-542.3
O7	1.073	-1.668	-0.703	50.1	40.7	23.3
O8	-1.129	-2.202	-1.861	54.8	-209.9	-217.1
O9	-0.089	-0.035	-2.330	43.5	68.1	-2.0
H10	-0.681	2.532	-0.122	-17.6	-7.5	-15.7
H11	0.840	1.886	0.072	12.2	-23.1	-11.7
H12	-1.538	0.962	1.210	-38.0	-66.3	-56.8
H13	0.139	-0.780	2.092	1.9	0.1	5.1
H14	0.397	0.918	2.530	-18.0	10.2	-6.9
H15	1.778	-0.521	0.553	-3.6	-13.6	-12.5
H16	-0.810	-3.086	-1.669	-0.5	-5.6	-23.8
H17	-0.056	0.834	-1.877	0.3	-21.0	-29.6